Acidities, computed (isolated molecules, 298.15 K, ±0.02 eV)

C#CCOc1cccc(F)c1

ion formed: atom, deprotonation enthalpy (eV)
[C-]#CCOc1cccc(F)c1: C, 15.926

O=[N+]([O-])CNS(=O)(=O)c1cccc(C(F)(F)F)c1

O=[N+]([O-])C[N-]S(=O)(=O)c1cccc(C(F)(F)F)c1: N, 14.014
O=[N+]([O-])[CH-]NS(=O)(=O)c1cccc(C(F)(F)F)c1: C, 14.469

C=C(C)C(Nc1ccccc1)C(=O)O

C=C(C)C(Nc1ccccc1)C(=O)[O-]: O, 14.279
C=C(C)C([N-]c1ccccc1)C(=O)O: N, 14.825
C=C(C)[C-](Nc1ccccc1)C(=O)O: C, 15.018

CC(=O)C1CCN(C(C)=O)CC1

[CH2-]C(=O)C1CCN(C(C)=O)CC1: C, 15.572
CC(=O)[C-]1CCN(C(C)=O)CC1: C, 15.609
[CH2-]C(=O)N1CCC(C(C)=O)CC1: C, 16.122